## Effects of one substituent, calculated (isolated molecules, 298.15 K, ±2 kJ/mol)

### Bond dissociation enthalpy

substituent                molecule                                 product                                          bond dissociation enthalpy (kJ/mol)
methoxymethyl              COCCC(Cl)[Si](C)(C)C                     COCC[C](Cl)[Si](C)(C)C + [H]                     384
dimethylamino              CN(C)CC(Cl)[Si](C)(C)C                   CN(C)C[C](Cl)[Si](C)(C)C + [H]                   385
H                          CC(Cl)[Si](C)(C)C                        C[C](Cl)[Si](C)(C)C + [H]                        385
carbamoyl                  C[Si](C)(C)C(Cl)CC(N)=O                  C[Si](C)(C)[C](Cl)CC(N)=O + [H]                  385
chloromethyl               C[Si](C)(C)C(Cl)CCCl                     C[Si](C)(C)[C](Cl)CCCl + [H]                     385
4-(trifluoromethyl)phenyl  C[Si](C)(C)C(Cl)Cc1ccc(C(F)(F)F)cc1      C[Si](C)(C)[C](Cl)Cc1ccc(C(F)(F)F)cc1 + [H]      385
4-chlorophenyl             C[Si](C)(C)C(Cl)Cc1ccc(Cl)cc1            C[Si](C)(C)[C](Cl)Cc1ccc(Cl)cc1 + [H]            386
methyl                     CCC(Cl)[Si](C)(C)C                       CC[C](Cl)[Si](C)(C)C + [H]                       386
4-nitrophenyl              C[Si](C)(C)C(Cl)Cc1ccc([N+](=O)[O-])cc1  C[Si](C)(C)[C](Cl)Cc1ccc([N+](=O)[O-])cc1 + [H]  386
4-aminophenyl              C[Si](C)(C)C(Cl)Cc1ccc(N)cc1             C[Si](C)(C)[C](Cl)Cc1ccc(N)cc1 + [H]             387

substituent      molecule                     product                              bond dissociation enthalpy (kJ/mol)
ethyl            CCc1cccc(OC(C)=O)c1          CCc1[c]ccc(OC(C)=O)c1 + [H]          474
methyl           CC(=O)Oc1cccc(C)c1           CC(=O)Oc1cc[c]c(C)c1 + [H]           474
H                CC(=O)Oc1ccccc1              CC(=O)Oc1cc[c]cc1 + [H]              474
methoxy          COc1cccc(OC(C)=O)c1          COc1[c]ccc(OC(C)=O)c1 + [H]          475
vinyl            C=Cc1cccc(OC(C)=O)c1         C=Cc1[c]ccc(OC(C)=O)c1 + [H]         475
hydroxy          CC(=O)Oc1cccc(O)c1           CC(=O)Oc1cc[c]c(O)c1 + [H]           477
carboxy          CC(=O)Oc1cccc(C(=O)O)c1      CC(=O)Oc1cc[c]c(C(=O)O)c1 + [H]      479
trifluoromethyl  CC(=O)Oc1cccc(C(F)(F)F)c1    CC(=O)Oc1cc[c]c(C(F)(F)F)c1 + [H]    480
methylsulfonyl   CC(=O)Oc1cccc(S(C)(=O)=O)c1  CC(=O)Oc1cc[c]c(S(C)(=O)=O)c1 + [H]  483

### Hydrolysis of the C(=O)-N bond with O

substituent     molecule               product                  reaction enthalpy (kJ/mol)
methylsulfonyl  COCN(C=O)CS(C)(=O)=O   COCNCS(C)(=O)=O + O=CO   32
2-furyl         COCN(C=O)Cc1ccco1      COCNCc1ccco1 + O=CO      33
H               COCN(C)C=O             CNCOC + O=CO             35
cyclopropyl     COCN(C=O)CC1CC1        COCNCC1CC1 + O=CO        35
ethyl           CCCN(C=O)COC           CCCNCOC + O=CO           36
trimethylsilyl  COCN(C=O)C[Si](C)(C)C  COCNC[Si](C)(C)C + O=CO  37